# Bond dissociation enthalpies of COC(C)=S, computed (isolated molecules, 298.15 K, from a machine-learned potential, ±0.4 kcal/mol)

bond: radicals formed, bond dissociation enthalpy (kcal/mol)
C-O: methyl radical ([CH3]) + CC([O])=S, 62.8
C-C: CO[C]=S + methyl radical ([CH3]), 90.6
C-H: [CH2]C(=S)OC + hydrogen atom ([H]), 91.6
C-O: methoxy radical (C[O]) + C[C]=S, 95.7
C-H: [CH2]OC(C)=S + hydrogen atom ([H]), 99.4